Computed positions (Å), a relaxed molecule. Atoms in the order of the SMILES, hydrogens last

24
C12H11N
C 1.19 4.17 -2.17
C 0.96 3.48 -1.06
C -0.35 2.84 -0.72
C -0.22 1.35 -0.62
C -0.46 0.65 0.50
C -0.34 -0.80 0.66
C 0.27 -1.62 -0.29
C 0.34 -2.99 -0.11
C -0.21 -3.57 1.03
C -0.15 -4.99 1.22
N -0.11 -6.14 1.36
C -0.82 -2.77 2.00
C -0.87 -1.40 1.81
H 2.16 4.61 -2.37
H 0.42 4.32 -2.91
H 1.76 3.35 -0.33
H -1.08 3.09 -1.50
H -0.73 3.23 0.22
H 0.09 0.83 -1.52
H -0.79 1.19 1.38
H 0.72 -1.19 -1.17
H 0.81 -3.62 -0.85
H -1.24 -3.22 2.89
H -1.35 -0.78 2.56

Bonds of each atom but hydrogen, with their lengths:
C1: C2 1.33, H14 1.08, H15 1.08
C2: C1 1.33, C3 1.50, H16 1.09
C3: C2 1.50, C4 1.50, H17 1.10, H18 1.09
C4: C3 1.50, C5 1.34, H19 1.08
C5: C4 1.34, C6 1.46, H20 1.08
C6: C5 1.46, C7 1.40, C13 1.40
C7: C6 1.40, C8 1.38, H21 1.08
C8: C7 1.38, C9 1.39, H22 1.08
C9: C8 1.39, C10 1.43, C12 1.40
C10: C9 1.43, N11 1.16
N11: C10 1.16
C12: C9 1.40, C13 1.38, H23 1.08
C13: C6 1.40, C12 1.38, H24 1.09

Double bonds: C1=C2, C4=C5
Triple bond: C10#N11
Aromatic bonds: C6:C7, C6:C13, C7:C8, C8:C9, C9:C12, C12:C13

SMILES: C=CC/C=C/c1ccc(C#N)cc1